## Calculated geometry and vibrations (isolated molecules, Å, at the energy minimum)

### COC1COOC1, C4H8O3

Frequencies (harmonic, cm-1): 92, 131, 200, 277, 346, 418, 458, 668, 738, 826, 849, 947, 985, 1016, 1055, 1094, 1121, 1172, 1188, 1231, 1242, 1276, 1308, 1337, 1367, 1414, 1481, 1485, 1498, 1504, 1516, 3001, 3024, 3047, 3059, 3063, 3133, 3142, 3148
Zero-point energy: 78.4 kcal/mol
Entropy at 298.15 K (vibrations below 60 cm^-1 counted as 60): 343.1 J/(mol K)
Rotational constants (GHz): 6.138, 1.899, 1.616

15
COC1COOC1
O 0.8058 0.9277 2.1609
O -0.6336 0.7585 2.0078
C -0.6742 -0.4735 -1.9638
C 0.3925 -0.0996 0.0888
O -0.0866 0.4767 -1.1026
C -0.6891 -0.3632 1.1409
H -0.4875 -1.2781 1.7014
H 1.0567 1.9196 0.3523
H -0.9888 0.0568 -2.8570
H -1.5470 -0.9491 -1.5079
H 0.9509 -1.0122 -0.1405
H 2.3047 0.7209 0.8297
H -1.6906 -0.3816 0.7169
C 1.2419 0.9478 0.8106
H 0.0450 -1.2508 -2.2376

### Cc1ccc(C2COOC2)cc1, C10H12O2

Frequencies (harmonic, cm-1): 16, 48, 62, 93, 200, 209, 296, 350, 361, 388, 415, 521, 542, 632, 651, 723, 737, 756, 826, 827, 835, 857, 950, 963, 968, 990, 995, 1007, 1040, 1044, 1065, 1081, 1089, 1133, 1204, 1227, 1243, 1244, 1250, 1291, 1304, 1335, 1345, 1373, 1390, 1418, 1450, 1496, 1500, 1502, 1507, 1556, 1624, 1666, 3039, 3048, 3050, 3084, 3105, 3128, 3129, 3131, 3162, 3166, 3179, 3184
Zero-point energy: 125.8 kcal/mol
Entropy at 298.15 K (vibrations below 60 cm^-1 counted as 60): 433.2 J/(mol K)
Rotational constants (GHz): 2.783, 0.475, 0.448

24
Cc1ccc(C2COOC2)cc1
C 1.0631 -1.0605 -0.0157
O -3.2845 -0.8320 1.9418
H -0.7682 0.9978 2.5276
C 1.6112 0.6510 -1.6409
C 1.8941 -0.5582 -1.0146
H 3.1834 0.4392 -3.0893
C -0.3621 0.8484 -0.2462
H 1.9359 1.6019 -3.5410
H 3.1247 2.0196 -2.3151
H 0.2253 2.2888 -1.7144
H 2.7732 -1.1167 -1.3091
C -1.3460 0.0771 2.5674
C -0.9830 -0.9160 1.4472
C 0.4682 1.3470 -1.2391
C -2.3917 -1.2523 0.9222
H -1.2584 -0.3865 3.5507
H 1.3034 -2.0050 0.4561
C 2.5131 1.2061 -2.7066
C -0.0741 -0.3664 0.3821
H -2.5621 -2.3179 0.7858
H -1.2448 1.4054 0.0449
H -2.5971 -0.7135 -0.0043
O -2.6986 0.4446 2.3260
H -0.5250 -1.8019 1.8843

### FC(F)(F)c1ccc(C2COOC2)cc1, C10H9F3O2

Frequencies (harmonic, cm-1): 6, 41, 57, 72, 150, 157, 222, 270, 287, 362, 397, 410, 424, 438, 531, 582, 595, 615, 642, 680, 730, 760, 765, 813, 828, 856, 864, 950, 969, 978, 992, 999, 1037, 1045, 1076, 1087, 1093, 1133, 1178, 1206, 1208, 1228, 1245, 1252, 1286, 1310, 1341, 1347, 1360, 1375, 1390, 1456, 1500, 1508, 1560, 1630, 1670, 3052, 3054, 3088, 3132, 3134, 3180, 3182, 3211, 3212
Zero-point energy: 111.8 kcal/mol
Entropy at 298.15 K (vibrations below 60 cm^-1 counted as 60): 470.3 J/(mol K)
Rotational constants (GHz): 1.820, 0.250, 0.242

24
FC(F)(F)c1ccc(C2COOC2)cc1
H -3.0611 -1.0754 0.3643
H -0.3085 2.0594 -1.6697
H 1.2045 1.0705 -3.2053
H 0.8330 -1.9782 1.8912
H 1.8977 0.0408 -1.9197
C -2.0000 -0.8771 0.3942
O 2.6191 1.9712 -2.0871
H 1.7926 -0.1603 0.5273
H -2.1012 0.7477 -0.9976
F -3.0222 -2.5714 2.3240
C 1.3446 2.5337 -0.3557
O 2.6925 2.1982 -0.6514
C 0.1949 -1.3845 1.2535
C -1.7433 -2.7806 1.9944
H 1.2306 2.4301 0.7209
F -1.0673 -2.9915 3.1288
C -0.0896 0.4176 -0.3356
C 0.7299 -0.3616 0.4860
F -1.7046 -3.9291 1.3017
H 1.1413 3.5592 -0.6655
C -1.1725 -1.6411 1.2056
C 0.4955 1.5315 -1.1596
C 1.5490 1.0425 -2.1743
C -1.4550 0.1483 -0.3702

### NC(=O)C1COOC1, C4H7NO3

Frequencies (harmonic, cm-1): 48, 88, 227, 277, 308, 367, 410, 539, 617, 670, 755, 787, 819, 827, 944, 978, 985, 1040, 1064, 1088, 1135, 1235, 1247, 1272, 1319, 1348, 1376, 1397, 1498, 1520, 1628, 1770, 3061, 3064, 3129, 3137, 3143, 3584, 3729
Zero-point energy: 75.0 kcal/mol
Entropy at 298.15 K (vibrations below 60 cm^-1 counted as 60): 360.4 J/(mol K)
Rotational constants (GHz): 4.162, 1.552, 1.464

15
NC(=O)C1COOC1
C 0.6463 0.2023 0.3645
O 1.4031 -2.0600 0.6009
C 0.4836 0.9859 -0.9383
H -0.6047 -2.6983 -0.7484
H -1.2497 -0.0548 1.4327
C -0.5562 0.7425 1.1655
C 0.5659 -1.2996 0.1557
O -0.9169 1.2048 -1.0272
H 1.0080 1.9403 -0.8995
O -1.2031 1.6939 0.3142
H 0.7674 0.4266 -1.8271
H 1.5948 0.4055 0.8517
N -0.5106 -1.7180 -0.5589
H -1.1700 -1.0628 -0.9400
H -0.2578 1.2918 2.0543

### O=C(O)C1COOC1, C4H6O4

Frequencies (harmonic, cm-1): 44, 85, 205, 300, 362, 435, 551, 615, 669, 708, 763, 830, 836, 957, 979, 1025, 1058, 1095, 1110, 1179, 1242, 1253, 1280, 1308, 1351, 1387, 1418, 1501, 1507, 1824, 3055, 3064, 3095, 3146, 3149, 3768
Zero-point energy: 67.4 kcal/mol
Entropy at 298.15 K (vibrations below 60 cm^-1 counted as 60): 355.3 J/(mol K)
Rotational constants (GHz): 4.214, 1.575, 1.271

14
O=C(O)C1COOC1
C 0.8407 -1.0388 -0.2420
H -1.5597 -0.6148 2.6086
C 0.0609 1.0094 -1.1486
O 1.2488 -0.8302 -1.5819
H 1.0206 0.8651 0.8013
H 0.0713 -1.8106 -0.1964
C -0.9636 0.1902 1.0290
C 0.2862 0.3297 0.2015
H -0.9337 1.4378 -1.2387
H 0.8306 1.7538 -1.3499
O -2.0384 0.6676 0.7864
O -0.7266 -0.5633 2.1227
H 1.7226 -1.3523 0.3094
O 0.1404 -0.0435 -2.1013

### [SiH3]C1COOC1, C3H8O2Si

Frequencies (harmonic, cm-1): 70, 131, 188, 270, 355, 505, 636, 652, 726, 774, 830, 941, 954, 962, 964, 974, 1004, 1037, 1066, 1070, 1233, 1248, 1266, 1292, 1348, 1389, 1501, 1514, 2250, 2255, 2257, 3027, 3044, 3072, 3101, 3128
Zero-point energy: 67.2 kcal/mol
Entropy at 298.15 K (vibrations below 60 cm^-1 counted as 60): 344.3 J/(mol K)
Rotational constants (GHz): 6.137, 1.934, 1.657

14
[SiH3]C1COOC1
H -0.4089 -2.1091 0.8377
H -1.5765 1.6020 -0.7581
O -0.0924 -1.7321 -1.1749
H 2.2735 0.1939 -0.3288
C 1.2724 -0.0594 -0.6697
H 0.0491 2.7018 0.6377
O 1.3235 -1.4102 -1.1016
H 0.7228 -0.1960 1.4125
H -1.6438 -1.1660 -0.0377
Si -0.8116 1.5096 0.5014
C 0.2266 -0.0492 0.4532
C -0.5737 -1.3230 0.1005
H -1.7507 1.4589 1.6390
H 0.9897 0.5787 -1.5110